# Computed conformers (gas phase, atoms numbered as in the SMILES, hydrogens last, ±0.004 eV)

## COCCSC(=O)CC(=O)OC

conformer: shape | energy above the lowest (eV)
1: C1-O2-C3-C4 170°; O2-C3-C4-S5 -69°; C3-C4-S5-C6 -81°; C4-S5-C6-O7 -5°; S5-C6-C8-C9 -95° | 0.000
2: C1-O2-C3-C4 175°; O2-C3-C4-S5 -68°; C3-C4-S5-C6 -86°; C4-S5-C6-O7 2°; S5-C6-C8-C9 -145° | 0.005
3: C1-O2-C3-C4 -178°; O2-C3-C4-S5 67°; C3-C4-S5-C6 84°; C4-S5-C6-O7 2°; S5-C6-C8-C9 -150° | 0.005
4: C1-O2-C3-C4 -176°; O2-C3-C4-S5 67°; C3-C4-S5-C6 86°; C4-S5-C6-O7 2°; S5-C6-C8-C9 -150° | 0.013
5: C1-O2-C3-C4 -83°; O2-C3-C4-S5 178°; C3-C4-S5-C6 -81°; C4-S5-C6-O7 0°; S5-C6-C8-C9 -163° | 0.033

## COCCSC(=O)CC(C)C

1: C1-O2-C3-C4 -175°; O2-C3-C4-S5 68°; C3-C4-S5-C6 84°; C4-S5-C6-O7 1°; S5-C6-C8-C9 -128° | 0.000
2: C1-O2-C3-C4 175°; O2-C3-C4-S5 -67°; C3-C4-S5-C6 -83°; C4-S5-C6-O7 -2°; S5-C6-C8-C9 -80° | 0.016
3: C1-O2-C3-C4 -80°; O2-C3-C4-S5 -180°; C3-C4-S5-C6 -83°; C4-S5-C6-O7 -1°; S5-C6-C8-C9 -129° | 0.016
4: C1-O2-C3-C4 -178°; O2-C3-C4-S5 -178°; C3-C4-S5-C6 -81°; C4-S5-C6-O7 -3°; S5-C6-C8-C9 -81° | 0.017
5: C1-O2-C3-C4 -80°; O2-C3-C4-S5 180°; C3-C4-S5-C6 -82°; C4-S5-C6-O7 -3°; S5-C6-C8-C9 130° | 0.018

## COCCSC(=O)CC=O

1: C1-O2-C3-C4 -176°; O2-C3-C4-S5 67°; C3-C4-S5-C6 85°; C4-S5-C6-O7 -1°; S5-C6-C8-C9 125° | 0.000
2: C1-O2-C3-C4 -177°; O2-C3-C4-S5 -177°; C3-C4-S5-C6 -82°; C4-S5-C6-O7 0°; S5-C6-C8-C9 -127° | 0.009
3: C1-O2-C3-C4 -176°; O2-C3-C4-S5 66°; C3-C4-S5-C6 86°; C4-S5-C6-O7 0°; S5-C6-C8-C9 -178° | 0.043
4: C1-O2-C3-C4 -177°; O2-C3-C4-S5 -176°; C3-C4-S5-C6 -83°; C4-S5-C6-O7 0°; S5-C6-C8-C9 177° | 0.051
5: C1-O2-C3-C4 -176°; O2-C3-C4-S5 67°; C3-C4-S5-C6 84°; C4-S5-C6-O7 -3°; S5-C6-C8-C9 -98° | 0.059

## COCCSC(=O)CCCl

1: C1-O2-C3-C4 -176°; O2-C3-C4-S5 66°; C3-C4-S5-C6 83°; C4-S5-C6-O7 1°; S5-C6-C8-C9 -140° | 0.000
2: C1-O2-C3-C4 -178°; O2-C3-C4-S5 -177°; C3-C4-S5-C6 -83°; C4-S5-C6-O7 1°; S5-C6-C8-C9 -175° | 0.013
3: C1-O2-C3-C4 81°; O2-C3-C4-S5 -179°; C3-C4-S5-C6 82°; C4-S5-C6-O7 1°; S5-C6-C8-C9 136° | 0.016
4: C1-O2-C3-C4 82°; O2-C3-C4-S5 -179°; C3-C4-S5-C6 81°; C4-S5-C6-O7 3°; S5-C6-C8-C9 -144° | 0.024
5: C1-O2-C3-C4 82°; O2-C3-C4-S5 -179°; C3-C4-S5-C6 81°; C4-S5-C6-O7 4°; S5-C6-C8-C9 -162° | 0.035

## COCCSC(=O)CCF

1: C1-O2-C3-C4 175°; O2-C3-C4-S5 -67°; C3-C4-S5-C6 -84°; C4-S5-C6-O7 -1°; S5-C6-C8-C9 137° | 0.000
2: C1-O2-C3-C4 -177°; O2-C3-C4-S5 -177°; C3-C4-S5-C6 -81°; C4-S5-C6-O7 -2°; S5-C6-C8-C9 141° | 0.006
3: C1-O2-C3-C4 -175°; O2-C3-C4-S5 67°; C3-C4-S5-C6 86°; C4-S5-C6-O7 -1°; S5-C6-C8-C9 175° | 0.019
4: C1-O2-C3-C4 -81°; O2-C3-C4-S5 179°; C3-C4-S5-C6 -81°; C4-S5-C6-O7 -2°; S5-C6-C8-C9 140° | 0.023

## COCCSC(=O)CP(C)C

1: C1-O2-C3-C4 -179°; O2-C3-C4-S5 -179°; C3-C4-S5-C6 -81°; C4-S5-C6-O7 -2°; S5-C6-C8-P9 -105° | 0.000
2: C1-O2-C3-C4 -67°; O2-C3-C4-S5 -54°; C3-C4-S5-C6 -75°; C4-S5-C6-O7 -5°; S5-C6-C8-P9 -100° | 0.039
3: C1-O2-C3-C4 -177°; O2-C3-C4-S5 -177°; C3-C4-S5-C6 -81°; C4-S5-C6-O7 -4°; S5-C6-C8-P9 -102° | 0.040
4: C1-O2-C3-C4 -178°; O2-C3-C4-S5 -178°; C3-C4-S5-C6 -82°; C4-S5-C6-O7 -2°; S5-C6-C8-P9 -101° | 0.040